**Six-legged bug cut from graphene, hydrogen on its rim, C44H20, heated, 1.5 ps at each temperature, calculated**

| temperature (K) | bonds left from before heating | pieces | outcome |
| --- | --- | --- | --- |
| 1000 | 100% | 1 | holds its shape |
| 1800 | 100% | 1 | holds its shape |
| 2500 | 100% | 1 | holds its shape |
| 3200 | 100% | 1 | holds its shape |
| 4000 | 100% | 1 | holds its shape |